A distorted molecule, computed positions (nm), relaxed positions (nm), forces (kJ/mol/nm, ±9) and work on the way back, half of force times distance (kJ/mol). Atoms in the order of the SMILES, hydrogens last

# O=NOCC(=O)CS

O1: at (0.3509, -0.0307, 0.1535); relaxed (0.3485, -0.0320, 0.1528); force (-4192, 1610, -1389); work (4.5)
N2: at (0.2298, 0.0083, 0.1343); relaxed (0.2382, 0.0057, 0.1499); force (4636, -2653, 5315); work (64.4)
O3: at (0.2033, 0.0442, 0.0173); relaxed (0.2018, 0.0452, 0.0161); force (-1067, 497, -3727); work (3.3)
C4: at (0.0615, 0.0698, 0.0081); relaxed (0.0649, 0.0790, 0.0157); force (-1039, 2022, 2111); work (15.6)
C5: at (-0.0320, -0.0546, 0.0043); relaxed (-0.0246, -0.0436, 0.0132); force (1133, 4605, -79); work (29.2)
O6: at (0.0170, -0.1571, 0.0304); relaxed (0.0173, -0.1541, 0.0372); force (206, -3469, 441); work (-3.7)
C7: at (-0.1762, -0.0207, -0.0280); relaxed (-0.1695, -0.0188, -0.0216); force (533, 1815, 1938); work (9.7)
S8: at (-0.1794, 0.0018, -0.2018); relaxed (-0.1866, -0.0075, -0.2020); force (-422, 22, -1171); work (1.5)
H9: at (0.0508, 0.1366, -0.0769); relaxed (0.0473, 0.1400, -0.0728); force (-101, -100, 46); work (0.1)
H10: at (0.0285, 0.1298, 0.1096); relaxed (0.0391, 0.1380, 0.1042); force (812, -1309, -2381); work (5.4)
H11: at (-0.2112, 0.0858, 0.0201); relaxed (-0.2038, 0.0773, 0.0166); force (758, -2865, -814); work (16.4)
H12: at (-0.2223, -0.1110, 0.0067); relaxed (-0.2312, -0.0986, 0.0183); force (-1334, 28, 163); work (7.1)
H13: at (-0.1411, -0.1238, -0.2218); relaxed (-0.1413, -0.1308, -0.2273); force (80, -205, -452); work (2.0)

Sum of the work: 155.3 kJ/mol. Energy above the relaxed shape: 152.7 kJ/mol